## Bond lengths and angles of N[C@@H]1C[C@H](C(F)(F)F)C(=O)O1 (computed, isolated molecules, atoms numbered as in the SMILES, hydrogens last)

bond: length (Å)
N1-C2: 1.411
C2-C3: 1.520
C3-C4: 1.519
C4-C5: 1.508
C5-F6: 1.327
C5-F7: 1.336
C5-F8: 1.342
C4-C9: 1.528
C9=O10: 1.193
C9-O11: 1.348
O11-C2: 1.467

angle: value (degrees)
N1-C2-C3: 113.1
N1-C2-O11: 112.6
C3-C2-O11: 104.1
C2-C3-C4: 102.8
C3-C4-C5: 114.1
C3-C4-C9: 103.1
C5-C4-C9: 112.9
C4-C5-F6: 112.4
C4-C5-F7: 111.7
C4-C5-F8: 109.9
F6-C5-F7: 108.1
F6-C5-F8: 107.5
F7-C5-F8: 107.1
C4-C9-O10: 127.7